Bonds broken and formed, computed (gas phase, 298.15 K, bond dissociation enthalpies in kcal/mol, from a machine-learned potential, ±0.6 kcal/mol)

CC(=O)c1cocc1Cl + ClCl → Cl + O=C(CCl)c1cocc1Cl
Broken: H-C in CC(=O)c1cocc1Cl 96.3, Cl-Cl in ClCl 57.8
Formed: H-Cl in Cl 103.0, C-Cl in O=C(CCl)c1cocc1Cl 75.0
ΔH = 154.1 - 178.0 = -23.9 kcal/mol

CC(C)(C)c1cocc1-c1ccccc1 + F → CC(C)(C)F + c1ccc(-c2ccoc2)cc1
Broken: C-C in CC(C)(C)c1cocc1-c1ccccc1 104.8, F-H in F 136.3
Formed: C-F in CC(C)(C)F 116.8, C-H in c1ccc(-c2ccoc2)cc1 119.7
ΔH = 241.1 - 236.5 = 4.6 kcal/mol

CC(C)(C)c1cocc1Br + F → CC(C)(C)c1cocc1F + Br
Broken: C-Br in CC(C)(C)c1cocc1Br 85.9, F-H in F 136.3
Formed: C-F in CC(C)(C)c1cocc1F 126.9, Br-H in Br 87.2
ΔH = 222.2 - 214.1 = 8.1 kcal/mol

CC(C)(C)c1cocc1C#N + O → N#CO + CC(C)(C)c1ccoc1
Broken: C-C in CC(C)(C)c1cocc1C#N 141.1, O-H in O 118.6
Formed: C-O in N#CO 117.6, C-H in CC(C)(C)c1ccoc1 119.3
ΔH = 259.7 - 236.9 = 22.8 kcal/mol

CC(C)(C)c1cocc1C(=O)O + N → NO + CC(C)(C)c1cocc1C=O
Broken: O-C in CC(C)(C)c1cocc1C(=O)O 108.2, N-H in N 107.2
Formed: O-N in NO 63.6, C-H in CC(C)(C)c1cocc1C=O 89.9
ΔH = 215.4 - 153.5 = 61.9 kcal/mol

CC(C)(C)c1cocc1C(F)(F)F + O → Oc1cocc1C(F)(F)F + CC(C)C
Broken: C-C in CC(C)(C)c1cocc1C(F)(F)F 107.0, O-H in O 118.6
Formed: C-O in Oc1cocc1C(F)(F)F 113.5, C-H in CC(C)C 96.8
ΔH = 225.6 - 210.3 = 15.3 kcal/mol

CC(C)(C)c1cocc1C=O + C → CC=O + CC(C)(C)c1ccoc1
Broken: C-C in CC(C)(C)c1cocc1C=O 105.3, C-H in C 104.7
Formed: C-C in CC=O 84.4, C-H in CC(C)(C)c1ccoc1 119.3
ΔH = 210.0 - 203.7 = 6.3 kcal/mol

CC(C)(C)c1cocc1CN + CCl → CN + CC(C)(C)c1cocc1CCl
Broken: N-C in CC(C)(C)c1cocc1CN 73.5, C-Cl in CCl 83.6
Formed: N-C in CN 84.2, C-Cl in CC(C)(C)c1cocc1CCl 71.9
ΔH = 157.1 - 156.1 = 1.0 kcal/mol